Computed deprotonation enthalpies of CS(=O)(=O)c1cccc(C=CCS)c1 (gas phase, 298.15 K, from a machine-learned potential, ±0.03 eV):

ion formed	atom	deprotonation enthalpy (eV)
CS(=O)(=O)c1cccc(C=CC[S-])c1	S	14.860
[CH2-]S(=O)(=O)c1cccc(C=CCS)c1	C	15.650